## Conformers (calculated, gas phase, atoms numbered as in the SMILES, hydrogens last, from a machine-learned potential, ±0.4 kJ/mol)

### Cc1cc2c(nn1)[C@H](SCNN)[C@]2(N)C=O

conformer	shape	ΔE (kJ/mol)
1	C5-C8-S9-C10 82°; C8-S9-C10-N11 -72°; S9-C10-N11-N12 -62°; C10-N11-N12-H25 87°; C8-C13-N14-H27 165°; hydrogen bond N11-H···N6 2.24 Å	0.00
2	C5-C8-S9-C10 139°; C8-S9-C10-N11 72°; S9-C10-N11-N12 -73°; C10-N11-N12-H25 -151°; C8-C13-N14-H27 80°; hydrogen bond N12-H···N14 2.29 Å	2.55
3	C5-C8-S9-C10 -10°; C8-S9-C10-N11 -74°; S9-C10-N11-N12 -76°; C10-N11-N12-H25 80°; C8-C13-N14-H27 -147°	5.73
4	C5-C8-S9-C10 69°; C8-S9-C10-N11 65°; S9-C10-N11-N12 -179°; C10-N11-N12-H25 -34°; C8-C13-N14-H27 27°	10.41
5	C5-C8-S9-C10 179°; C8-S9-C10-N11 -67°; S9-C10-N11-N12 180°; C10-N11-N12-H25 -83°; C8-C13-N14-H27 -157°	12.07

### Cc1cc2c(nn1)[C@H](SCNN)[C@@]2(N)C=O

conformer	shape	ΔE (kJ/mol)
1	C5-C8-S9-C10 53°; C8-S9-C10-N11 52°; S9-C10-N11-N12 50°; C10-N11-N12-H25 87°; C8-C13-N14-H27 -50°	0.00
2	C5-C8-S9-C10 162°; C8-S9-C10-N11 51°; S9-C10-N11-N12 75°; C10-N11-N12-H25 -85°; C8-C13-N14-H27 -158°; hydrogen bond N12-H···N14 2.23 Å	3.31
3	C5-C8-S9-C10 72°; C8-S9-C10-N11 167°; S9-C10-N11-N12 -61°; C10-N11-N12-H25 -86°; C8-C13-N14-H27 -54°	11.61
4	C5-C8-S9-C10 180°; C8-S9-C10-N11 77°; S9-C10-N11-N12 77°; C10-N11-N12-H25 -57°; C8-C13-N14-H27 -60°	11.61
5	C5-C8-S9-C10 -21°; C8-S9-C10-N11 -75°; S9-C10-N11-N12 -177°; C10-N11-N12-H25 -48°; C8-C13-N14-H27 -51°	13.88

### Cc1cc2c(nn1)C[C@H](COc1ccccc1)CC2

conformer	shape	ΔE (kJ/mol)
1	C8-C9-C10-O11 175°; C9-C10-O11-C12 178°; C10-O11-C12-C13 1°	0.00
2	C8-C9-C10-O11 -66°; C9-C10-O11-C12 -178°; C10-O11-C12-C13 -3°	1.75
3	C8-C9-C10-O11 60°; C9-C10-O11-C12 -178°; C10-O11-C12-C13 -2°	2.25
4	C8-C9-C10-O11 176°; C9-C10-O11-C12 -78°; C10-O11-C12-C13 -4°	3.21
5	C8-C9-C10-O11 69°; C9-C10-O11-C12 179°; C10-O11-C12-C13 -178°	6.06

### Cc1cc2c(s1)CCN[C@H]2OC(CO)CO

conformer	shape	ΔE (kJ/mol)
1	N9-C10-O11-C12 78°; C10-O11-C12-C13 152°; O11-C12-C13-O14 -53°; C12-C13-O14-H30 52°; O11-C12-C15-O16 78°; hydrogen bond O14-H···O11 2.21 Å; hydrogen bond O16-H···N9 1.87 Å	0.00
2	N9-C10-O11-C12 -93°; C10-O11-C12-C13 78°; O11-C12-C13-O14 -72°; C12-C13-O14-H30 64°; O11-C12-C15-O16 53°; hydrogen bond O14-H···N9 1.90 Å; hydrogen bond O16-H···O11 2.20 Å	0.50
3	N9-C10-O11-C12 -89°; C10-O11-C12-C13 -160°; O11-C12-C13-O14 -59°; C12-C13-O14-H30 53°; O11-C12-C15-O16 -74°; hydrogen bond O16-H···N9 1.88 Å	5.26
4	N9-C10-O11-C12 -82°; C10-O11-C12-C13 -65°; O11-C12-C13-O14 -53°; C12-C13-O14-H30 38°; O11-C12-C15-O16 -74°; hydrogen bond O14-H···O11 2.26 Å; hydrogen bond O16-H···N9 1.87 Å	13.71
5	N9-C10-O11-C12 -89°; C10-O11-C12-C13 75°; O11-C12-C13-O14 -75°; C12-C13-O14-H30 68°; O11-C12-C15-O16 -73°; hydrogen bond O14-H···N9 1.88 Å	16.51

### Cc1cc2cc(/C=C\O)cc(NCN)c2nc1C(C)C

conformer	shape	ΔE (kJ/mol)
1	C5-C6-C7-C8 -41°; C7-C8-O9-H28 -4°; C10-C11-N12-C13 -17°; C11-N12-C13-N14 -176°; N12-C13-N14-H33 65°	0.00
2	C5-C6-C7-C8 41°; C7-C8-O9-H28 4°; C10-C11-N12-C13 -19°; C11-N12-C13-N14 -174°; N12-C13-N14-H33 64°	0.02
3	C5-C6-C7-C8 140°; C7-C8-O9-H28 -5°; C10-C11-N12-C13 -18°; C11-N12-C13-N14 -176°; N12-C13-N14-H33 65°	1.91
4	C5-C6-C7-C8 1°; C7-C8-O9-H28 180°; C10-C11-N12-C13 -22°; C11-N12-C13-N14 -173°; N12-C13-N14-H33 -56°	8.25
5	C5-C6-C7-C8 138°; C7-C8-O9-H28 -5°; C10-C11-N12-C13 -170°; C11-N12-C13-N14 -84°; N12-C13-N14-H33 62°; hydrogen bond N14-H···N16 2.30 Å	14.09

### Cc1cc2ccc(N(O)CO)cc2c(NCc2cccnc2)c1C

conformer	shape	ΔE (kJ/mol)
1	C6-C7-N8-O9 7°; C7-N8-O9-H31 79°; C7-N8-C10-O11 -70°; N8-C10-O11-H34 99°; C13-C14-N15-C16 105°; hydrogen bond O9-H···O11 2.17 Å; hydrogen bond O11-H···N21 1.99 Å	0.00
2	C6-C7-N8-O9 179°; C7-N8-O9-H31 78°; C7-N8-C10-O11 -66°; N8-C10-O11-H34 73°; C13-C14-N15-C16 -98°; hydrogen bond O9-H···O11 2.23 Å	17.10
3	C6-C7-N8-O9 -175°; C7-N8-O9-H31 113°; C7-N8-C10-O11 -171°; N8-C10-O11-H34 -67°; C13-C14-N15-C16 -78°	18.23
4	C6-C7-N8-O9 53°; C7-N8-O9-H31 -122°; C7-N8-C10-O11 -60°; N8-C10-O11-H34 -58°; C13-C14-N15-C16 -78°	18.98
5	C6-C7-N8-O9 -172°; C7-N8-O9-H31 115°; C7-N8-C10-O11 -171°; N8-C10-O11-H34 -69°; C13-C14-N15-C16 -93°	20.94